Conformers, calculated (isolated molecules, atoms numbered as in the SMILES, hydrogens last, from a machine-learned potential, ±0.4 kJ/mol):

N#CC[C@H](Cl)COc1ccccc1

| conformer | shape | energy above the lowest (kJ/mol) |
| --- | --- | --- |
| 1 | C2-C3-C4-Cl5 65°; C3-C4-C6-O7 -59°; C4-C6-O7-C8 -179°; C6-O7-C8-C9 -1° | 0.0 |
| 2 | C2-C3-C4-Cl5 -176°; C3-C4-C6-O7 54°; C4-C6-O7-C8 179°; C6-O7-C8-C9 -178° | 1.8 |
| 3 | C2-C3-C4-Cl5 -65°; C3-C4-C6-O7 -62°; C4-C6-O7-C8 -180°; C6-O7-C8-C9 0° | 1.9 |
| 4 | C2-C3-C4-Cl5 64°; C3-C4-C6-O7 -57°; C4-C6-O7-C8 -76°; C6-O7-C8-C9 -6° | 2.9 |

CC(=O)CN(C=O)CC=O

| conformer | shape | energy above the lowest (kJ/mol) |
| --- | --- | --- |
| 1 | C1-C2-C4-N5 175°; C2-C4-N5-C6 113°; C4-N5-C6-O7 179°; C4-N5-C8-C9 -67°; N5-C8-C9-O10 2° | 0.0 |
| 2 | C1-C2-C4-N5 166°; C2-C4-N5-C6 -77°; C4-N5-C6-O7 -3°; C4-N5-C8-C9 -68°; N5-C8-C9-O10 125° | 3.3 |
| 3 | C1-C2-C4-N5 180°; C2-C4-N5-C6 -113°; C4-N5-C6-O7 179°; C4-N5-C8-C9 -101°; N5-C8-C9-O10 159° | 5.0 |

19
CC(=O)CN(C=O)CC=O conformer 1, 0.0 kJ/mol
C -2.315 -1.348 1.074
C -0.928 -1.196 0.511
O -0.037 -1.980 0.739
C -0.710 0.034 -0.360
N 0.647 0.206 -0.796
C 0.984 0.096 -2.109
O 2.101 0.244 -2.555
C 1.674 0.507 0.164
C 1.539 1.867 0.795
O 0.649 2.647 0.562
H -2.411 -2.314 1.559
H -3.063 -1.247 0.287
H -2.501 -0.555 1.799
H -1.057 0.919 0.180
H -1.353 -0.061 -1.238
H 0.118 -0.146 -2.743
H 1.697 -0.246 0.957
H 2.635 0.463 -0.353
H 2.331 2.111 1.525

19
CC(=O)CN(C=O)CC=O conformer 2, 3.3 kJ/mol
C 1.127 -2.141 1.425
C 0.288 -1.000 0.929
O -0.611 -0.510 1.570
C 0.641 -0.479 -0.461
N -0.367 0.388 -1.013
C -1.485 -0.199 -1.519
O -1.649 -1.400 -1.577
C -0.266 1.817 -0.833
C -0.455 2.249 0.612
O 0.364 2.913 1.196
H 0.923 -2.322 2.475
H 2.187 -1.934 1.276
H 0.884 -3.032 0.845
H 0.784 -1.331 -1.125
H 1.587 0.064 -0.395
H -2.219 0.528 -1.893
H -1.047 2.290 -1.432
H 0.703 2.180 -1.175
H -1.388 1.920 1.094

19
CC(=O)CN(C=O)CC=O conformer 3, 5.0 kJ/mol
C -2.566 0.086 -1.297
C -1.396 -0.038 -0.361
O -1.465 -0.591 0.711
C -0.090 0.578 -0.846
N 0.996 0.436 0.080
C 1.539 1.510 0.709
O 2.444 1.442 1.514
C 1.519 -0.880 0.389
C 1.015 -1.441 1.707
O 1.036 -2.622 1.940
H -3.427 -0.423 -0.877
H -2.320 -0.339 -2.270
H -2.802 1.139 -1.454
H -0.262 1.640 -1.036
H 0.161 0.127 -1.811
H 1.078 2.462 0.405
H 2.606 -0.810 0.466
H 1.267 -1.575 -0.409
H 0.668 -0.700 2.441